Enthalpies of isomers (calculated, gas phase, 298.15 K)

C6H9FOS (±0.8 kJ/mol)

| isomer | enthalpy above the lowest of these (kJ/mol) |
| --- | --- |
| O=C1CC[C@@H](F)C[C@@H]1S | 0 |
| O=C1CC[C@@H](F)C[C@H]1S | 5 |

C7H11FS2 (±0.8 kJ/mol)

| isomer | enthalpy above the lowest of these (kJ/mol) |
| --- | --- |
| C=C[C@@H](SC)S/C=C\CF | 0 |
| C=C[C@@H](SC)S/C=C/CF | 1 |

C6H8FN (±0.8 kJ/mol)

| isomer | enthalpy above the lowest of these (kJ/mol) |
| --- | --- |
| C#CCC/C(F)=N/C | 0 |
| C#CCC/C(F)=N\C | 10 |

C13H14N2S3 (±1.2 kJ/mol)

| isomer | enthalpy above the lowest of these (kJ/mol) |
| --- | --- |
| Sc1nnc(C#C[C@@H]2C[C@@H]3C[C@H]4CCC[C@]43S2)s1 | 0 |
| Sc1nnc(C#C[C@@H]2C[C@@H]3C[C@@H]4CCC[C@@]43S2)s1 | 99 |
| Sc1nnc(C#C[C@@H]2C[C@@H]3C[C@H]4CCC[C@@]43S2)s1 | 331 |

C10H11NO4 (±3 kJ/mol)

| isomer | enthalpy above the lowest of these (kJ/mol) |
| --- | --- |
| O=C(N[C@@H](CO)C(=O)O)c1ccccc1 | 0 |
| COC(=O)c1cccc(NCC(=O)O)c1 | 33 |
| N[C@@H](C(=O)O)C(=O)OCc1ccccc1 | 38 |
| CO[C@@H](NC(=O)c1ccccc1)C(=O)O | 56 |
| CC(=O)OOC(=O)Cc1ccc(N)cc1 | 265 |
| CC(=O)O[C@@H](COc1ccccc1)N=O | 337 |
| C[C@@H](O)C(=O)Cc1ccc([N+](=O)[O-])cc1 | 360 |
| O=CC[C@@H](O)Cc1ccc([N+](=O)[O-])cc1 | 377 |
| C=CCC(O)(O)c1ccc([N+](=O)[O-])cc1 | 388 |
| COc1ccc(CC(=O)C[N+](=O)[O-])cc1 | 417 |
| O=CC[C@@H](C[N+](=O)[O-])Oc1ccccc1 | 421 |
| COc1ccc(/C=C/[C@@H](O)[N+](=O)[O-])cc1 | 443 |

C12H17NO2S (±3 kJ/mol)

| isomer | enthalpy above the lowest of these (kJ/mol) |
| --- | --- |
| NS(=O)(=O)[C@@H]1CCCc2ccccc2CC1 | 0 |
| COC(=O)[C@@H]1[C@@H](C#N)[C@@H]2S[C@@H](C(C)C)C[C@@H]21 | 66 |
| CO[C@@]12CCS[C@@H]1CCc1ccn(CO)c12 | 68 |
| COc1cc(C(C)=O)nc(S)c1C(C)(C)C | 72 |
| CS(=O)(=O)[C@@H]1CCN(Cc2ccccc2)C1 | 79 |
| C=Cc1cccc(S(=O)(=O)NCC(C)C)c1 | 91 |
| O=S(=O)(CCc1ccccc1)NCC1CC1 | 121 |
| CCCNS(=O)(=O)c1cccc(C2CC2)c1 | 130 |
| CN(C)c1cccc(/C=C/CS(C)(=O)=O)c1 | 131 |
| CO/C(C[S@@](C)=O)=N/Cc1ccc(C)cc1 | 148 |
| CSCOCCc1cc(/C=N/O)ccc1C | 211 |
| O/N=C\C#C[C@@H]1CO[C@H]1SC1CCCCC1 | 441 |